## Calculated conformers (gas phase, atoms numbered as in the SMILES, hydrogens last, machine-learned potential, ±0.4 kJ/mol)

### CN(C)c1cscc1[P@@](C)CBr

{"conformer": "1", "shape": "C1-N2-C4-C5 112°; C7-C8-P9-C10 12°; C8-P9-C11-Br12 -51°", "relative_energy_kj_per_mol": 0.0}
{"conformer": "2", "shape": "C1-N2-C4-C5 -15°; C7-C8-P9-C10 11°; C8-P9-C11-Br12 -177°", "relative_energy_kj_per_mol": 4.8}
{"conformer": "3", "shape": "C1-N2-C4-C5 16°; C7-C8-P9-C10 -115°; C8-P9-C11-Br12 -61°", "relative_energy_kj_per_mol": 7.6}
{"conformer": "4", "shape": "C1-N2-C4-C5 -110°; C7-C8-P9-C10 -108°; C8-P9-C11-Br12 81°", "relative_energy_kj_per_mol": 10.8}
{"conformer": "5", "shape": "C1-N2-C4-C5 61°; C7-C8-P9-C10 128°; C8-P9-C11-Br12 67°", "relative_energy_kj_per_mol": 16.1}

### O=C(O)c1cc(CO)ccn1

{"conformer": "1", "shape": "O1-C2-O3-H12 180°; O1-C2-C4-C5 0°; C5-C6-C7-O8 -180°; C6-C7-O8-H16 179°; hydrogen bond O3-H···N11 1.97 Å", "relative_energy_kj_per_mol": 0.0}
{"conformer": "2", "shape": "O1-C2-O3-H12 180°; O1-C2-C4-C5 0°; C5-C6-C7-O8 158°; C6-C7-O8-H16 -72°; hydrogen bond O3-H···N11 1.98 Å", "relative_energy_kj_per_mol": 0.6}

### O=C(CF)O/N=C/c1ccco1

{"conformer": "1", "shape": "O1-C2-C3-F4 0°; O1-C2-O5-N6 180°; C2-O5-N6-C7 -180°; N6-C7-C8-C9 180°", "relative_energy_kj_per_mol": 0.0}
{"conformer": "2", "shape": "O1-C2-C3-F4 0°; O1-C2-O5-N6 -180°; C2-O5-N6-C7 180°; N6-C7-C8-C9 0°", "relative_energy_kj_per_mol": 1.4}
{"conformer": "3", "shape": "O1-C2-C3-F4 180°; O1-C2-O5-N6 0°; C2-O5-N6-C7 -180°; N6-C7-C8-C9 0°", "relative_energy_kj_per_mol": 3.4}
{"conformer": "4", "shape": "O1-C2-C3-F4 0°; O1-C2-O5-N6 0°; C2-O5-N6-C7 -180°; N6-C7-C8-C9 0°", "relative_energy_kj_per_mol": 4.1}
{"conformer": "5", "shape": "O1-C2-C3-F4 -180°; O1-C2-O5-N6 0°; C2-O5-N6-C7 179°; N6-C7-C8-C9 -180°", "relative_energy_kj_per_mol": 5.7}